Bond strengths (computed, gas phase, 298.15 K, ±2 kJ/mol)

**Fn1ccnn1**

bond,radicals formed,bond dissociation enthalpy (kJ/mol)
F-N,fluorine atom ([F]) + C1=CN=N[N]1,279
C-H,Fn1[c]cnn1 + hydrogen atom ([H]),515
C-H,Fn1c[c]nn1 + hydrogen atom ([H]),500

**N#CCn1ccnn1**

bond,radicals formed,bond dissociation enthalpy (kJ/mol)
C-C,[C]#N + [CH2]n1ccnn1,454
C-N,[CH2]C#N + C1=CN=N[N]1,343
C-H,N#C[CH]n1ccnn1 + hydrogen atom ([H]),361
C-H,N#CCn1[c]cnn1 + hydrogen atom ([H]),510
C-H,N#CCn1c[c]nn1 + hydrogen atom ([H]),502

**N#Cc1ccc(-n2ccnn2)cc1**

bond,radicals formed,bond dissociation enthalpy (kJ/mol)
C-C,[C]#N + [c]1ccc(-n2ccnn2)cc1,559
C-N,N#Cc1cc[c]cc1 + C1=CN=N[N]1,453
C-H,N#Cc1[c]cc(-n2ccnn2)cc1 + hydrogen atom ([H]),481
C-H,N#Cc1c[c]c(-n2ccnn2)cc1 + hydrogen atom ([H]),475
C-H,N#Cc1ccc(-n2[c]cnn2)cc1 + hydrogen atom ([H]),504
C-H,N#Cc1ccc(-n2c[c]nn2)cc1 + hydrogen atom ([H]),503

**Nc1ccc(-c2cnn[nH]2)cc1**

bond,radicals formed,bond dissociation enthalpy (kJ/mol)
C-N,amino radical ([NH2]) + [c]1ccc(-c2cnn[nH]2)cc1,440
C-C,Nc1cc[c]cc1 + [c]1cnn[nH]1,538
N-H,[NH]c1ccc(-c2cnn[nH]2)cc1 + hydrogen atom ([H]),379
C-H,Nc1[c]cc(-c2cnn[nH]2)cc1 + hydrogen atom ([H]),475
C-H,Nc1c[c]c(-c2cnn[nH]2)cc1 + hydrogen atom ([H]),468
C-H,Nc1ccc(-c2[c]nn[nH]2)cc1 + hydrogen atom ([H]),500
N-H,Nc1ccc(C2=CN=N[N]2)cc1 + hydrogen atom ([H]),396